**Computed length of the C-C bond by substituent (gas phase)**

substituent: molecule, length of the C-C bond (Å)
isopropyl: CC(C)CC(=O)N(C)CO, 1.515
4-(trifluoromethyl)phenyl: CN(CO)C(=O)Cc1ccc(C(F)(F)F)cc1, 1.516
dimethylamino: CN(C)CC(=O)N(C)CO, 1.525
H: CC(=O)N(C)CO, 1.507
ethynyl: C#CCC(=O)N(C)CO, 1.525
cyclopropyl: CN(CO)C(=O)CC1CC1, 1.512
chloromethyl: CN(CO)C(=O)CCCl, 1.515
carbamoyl: CN(CO)C(=O)CC(N)=O, 1.522